Calculated geometry and vibrations of CCc1coc(-c2ccccc2)n1, C11H11NO (gas phase, Å, at the energy minimum):

Harmonic vibrations (cm^-1): 38, 62, 92, 117, 158, 214, 266, 318, 348, 408, 416, 477, 500, 624, 635, 679, 703, 717, 734, 763, 792, 799, 864, 945, 950, 970, 996, 1010, 1014, 1020, 1046, 1076, 1091, 1102, 1108, 1143, 1174, 1197, 1240, 1277, 1320, 1329, 1354, 1369, 1386, 1414, 1483, 1488, 1504, 1515, 1525, 1599, 1636, 1643, 1661, 3044, 3047, 3089, 3122, 3132, 3184, 3194, 3203, 3211, 3214, 3296
Zero-point energy: 515 kJ/mol
Entropy at 298.15 K (vibrations below 60 cm^-1 counted as 60): 436.8 J/(mol K)
Rotational constants (GHz): 2.259, 0.417, 0.362

24
C11H11NO
C -2.2758 2.0395 2.5333
C -1.6264 0.7301 2.9726
C -1.1575 -0.0723 1.8100
C -1.5559 -1.2878 1.3738
O -0.8488 -1.5971 0.2429
C -0.0427 -0.5264 0.0503
C 0.8544 -0.5408 -1.0994
C 1.7409 0.5221 -1.2848
C 2.5965 0.5259 -2.3768
C 2.5734 -0.5258 -3.2891
C 1.6907 -1.5841 -3.1044
C 0.8320 -1.5954 -2.0125
N -0.1803 0.4048 0.9417
H -3.1573 1.8453 1.9235
H -2.5781 2.6322 3.3950
H -1.5771 2.6247 1.9385
H -0.7721 0.9438 3.6169
H -2.3283 0.1332 3.5556
H -2.2680 -2.0150 1.7144
H 1.7452 1.3301 -0.5677
H 3.2826 1.3488 -2.5172
H 3.2396 -0.5193 -4.1401
H 1.6690 -2.4014 -3.8112
H 0.1438 -2.4149 -1.8655